**Calculated bonds broken and formed (isolated molecules, 298.15 K, bond dissociation enthalpies in kcal/mol, ±0.5 kcal/mol)**

CC(C)C(C)CC[N+](=O)[O-] + hydrogen peroxide (OO) → CC(C)C(C)CO + O=[N+]([O-])CO: ΔH -49.5 kcal/mol
  broken: C-C in CC(C)C(C)CC[N+](=O)[O-] 90.6, O-O in hydrogen peroxide (OO) 50.1
  formed: C-O in CC(C)C(C)CO 93.7, C-O in O=[N+]([O-])CO 96.5

CC(C)CCC(C)O + hydrogen peroxide (OO) → water (O) + CC(C)CC(O)C(C)O: ΔH -66.7 kcal/mol
  broken: H-C in CC(C)CCC(C)O 98.9, O-O in hydrogen peroxide (OO) 50.1
  formed: H-O in water (O) 118.6, C-O in CC(C)CC(O)C(C)O 97.1

CC(C=O)CCC(N)=O + ammonia (N) → formamide (NC=O) + CCCCC(N)=O: ΔH -7.2 kcal/mol
  broken: C-C in CC(C=O)CCC(N)=O 84.1, N-H in ammonia (N) 107.2
  formed: C-N in formamide (NC=O) 99.4, C-H in CCCCC(N)=O 99.1

CC(C=O)CCC1CC1 + hydrogen ([H][H]) → propanal (CCC=O) + ethylcyclopropane (CCC1CC1): ΔH -9.2 kcal/mol
  broken: C-C in CC(C=O)CCC1CC1 78.3, H-H in hydrogen ([H][H]) 104.1
  formed: C-H in propanal (CCC=O) 90.2, C-H in ethylcyclopropane (CCC1CC1) 101.4